# Computed geometry (gas phase, Å, at the energy minimum)

39
C11H23ClN2OS
H 2.471 1.028 2.739
H -2.117 -3.227 -2.152
C -1.867 -1.280 -0.695
H 1.641 3.834 1.643
H -0.354 0.153 2.672
H 0.283 1.270 3.881
H -0.835 2.766 0.641
H -2.012 -2.161 -0.075
H -3.760 -1.410 -1.439
H 2.197 -0.586 -1.399
C -0.192 1.203 2.901
C -0.221 -3.649 -2.055
S -2.007 0.159 0.422
H 1.969 1.094 -0.947
N 0.305 -0.140 -0.640
H -1.167 1.689 2.966
H 1.848 0.097 1.374
C 0.700 1.881 1.864
H 1.223 0.488 -2.434
H -0.523 -1.032 -2.333
C 2.011 1.104 1.753
H 2.720 1.616 1.099
H 0.165 -2.926 -0.055
H 0.698 2.614 -0.161
C 0.007 2.086 0.498
H 0.344 -4.567 -1.902
O -1.582 -3.988 -1.881
H -0.034 -3.315 -3.082
H 1.561 3.247 3.306
C 1.488 0.237 -1.403
C -0.554 0.905 -0.287
H -2.751 -0.500 -2.345
H 1.351 -2.459 -1.267
C -0.429 -1.249 -1.259
C 1.021 3.295 2.361
C 0.282 -2.586 -1.086
Cl -1.175 1.790 -1.954
N -2.813 -1.348 -1.790
H 0.108 3.870 2.521
SMILES: CN1[C@@H](CCO)[C@H](N)S[C@@]1(Cl)CC(C)(C)C

41
C11H18N6O5S
H 0.247 0.352 -3.222
C -1.090 -1.536 1.085
H -0.970 -1.971 -1.704
O 2.224 -0.946 -1.570
H -1.369 2.655 -0.988
H 0.340 -1.070 4.095
H -1.913 0.359 1.744
H 1.876 -0.053 -1.469
H 4.148 3.038 -0.109
H 2.969 2.417 2.049
C 0.520 2.408 -0.063
N 1.130 2.280 1.126
H 1.421 -2.779 -1.861
N 2.421 2.991 -1.210
C -0.134 -1.451 -1.221
C 3.084 2.856 -0.068
C -1.096 -0.022 1.133
N -0.373 0.003 -1.244
N 0.475 -1.640 3.273
O -0.842 -3.637 2.583
S -0.965 -2.220 2.722
H 0.990 -1.632 0.595
H 0.972 -1.600 -3.086
O -3.038 -0.630 -1.122
H -2.048 -1.928 0.734
N -2.718 0.445 -0.635
H -1.471 -0.068 -3.059
C 2.433 2.508 1.113
N 1.109 2.765 -1.207
C -1.204 0.608 -0.255
H -0.863 1.538 -2.598
C -0.950 2.125 -0.139
H -1.441 2.490 0.760
H 0.080 -3.079 0.140
C 0.042 -1.992 0.190
H -0.161 0.325 1.574
C -0.638 0.477 -2.605
O -1.994 -1.628 3.517
C 1.141 -1.737 -2.015
O -3.480 1.366 -0.405
H 1.137 -2.388 3.422
SMILES: CN1[C@@H](CO)C[C@@H](S(N)(=O)=O)C[C@]1(Cc1nccnn1)[N+](=O)[O-]